Calculated positions (Å), relaxed positions (Å), forces (eV/Å, ±0.009) and work on the way back, half of force times distance (eV), a distorted molecule. Atoms in the order of the SMILES, hydrogens last

O=C1NC(=O)[C@H](C(F)F)[C@@H]1Cc1ccccc1

atom,x (Å),y (Å),z (Å),x0 (Å),y0 (Å),z0 (Å),Fx (eV/Å),Fy (eV/Å),Fz (eV/Å),work (eV)
O1,1.233,2.919,-1.586,1.233,2.919,-1.586,0.004,-0.007,0.008,0.000
C2,0.216,2.535,-1.075,0.216,2.535,-1.075,0.049,-0.014,-0.008,0.000
N3,-0.923,3.308,-0.891,-0.923,3.308,-0.891,-0.016,-0.025,0.022,0.000
C4,-1.915,2.689,-0.166,-1.915,2.689,-0.166,0.064,-0.019,-0.048,0.000
O5,-2.988,3.157,0.116,-2.988,3.157,0.116,-0.023,0.003,0.016,0.000
C6,-1.373,1.329,0.274,-1.373,1.329,0.274,0.073,-0.082,0.112,0.000
C7,-1.172,1.434,1.773,-1.172,1.434,1.773,0.024,0.001,0.034,0.000
F8,-0.809,0.241,2.300,-0.809,0.241,2.300,-0.013,-0.003,-0.002,0.000
F9,-0.173,2.319,2.047,-0.173,2.319,2.047,-0.022,0.004,-0.007,0.000
C10,-0.111,1.131,-0.583,-0.111,1.131,-0.583,-0.551,0.021,-0.912,0.000
C11,1.088,0.358,-0.139,1.111,0.389,-0.038,0.831,1.495,4.906,0.280
C12,0.970,-1.110,-0.102,0.970,-1.110,-0.102,-0.217,-0.814,-0.876,0.000
C13,0.981,-1.892,1.050,0.981,-1.892,1.050,0.012,0.196,0.061,0.000
C14,0.867,-3.277,0.972,0.867,-3.277,0.972,0.004,0.018,-0.047,0.000
C15,0.739,-3.899,-0.264,0.739,-3.899,-0.264,-0.006,0.020,-0.011,0.000
C16,0.733,-3.129,-1.423,0.733,-3.129,-1.423,0.010,-0.007,-0.038,0.000
C17,0.851,-1.747,-1.339,0.851,-1.747,-1.339,-0.047,-0.417,0.007,0.000
H18,-0.993,4.261,-1.207,-0.993,4.261,-1.207,0.006,0.004,-0.006,0.000
H19,-2.134,0.569,0.107,-2.134,0.569,0.107,0.006,-0.006,-0.007,0.000
H20,-2.074,1.775,2.279,-2.074,1.775,2.279,0.006,-0.002,-0.009,0.000
H21,-0.431,0.609,-1.490,-0.431,0.609,-1.490,-0.312,0.185,-0.165,0.000
H22,1.952,0.699,-0.660,1.952,0.699,-0.660,0.522,0.103,-0.845,0.000
H23,1.333,0.708,0.978,1.333,0.708,0.978,-0.408,-0.662,-2.194,0.000
H24,1.077,-1.414,2.015,1.077,-1.414,2.015,0.002,0.016,0.005,0.000
H25,0.877,-3.868,1.877,0.877,-3.868,1.877,0.006,0.015,0.002,0.000
H26,0.649,-4.974,-0.325,0.649,-4.974,-0.325,0.000,-0.003,-0.001,0.000
H27,0.647,-3.604,-2.390,0.647,-3.604,-2.390,-0.001,-0.023,-0.012,0.000
H28,0.867,-1.159,-2.249,0.867,-1.159,-2.249,0.000,0.002,0.015,0.000

Sum of the work: 0.280 eV. Energy above the relaxed shape: 0.303 eV